Effects of one substituent, computed (gas phase, 298.15 K, machine-learned potential, ±0.5 kcal/mol)

**Bond dissociation enthalpy**

| substituent | molecule | product | bond dissociation enthalpy (kcal/mol) |
| --- | --- | --- | --- |
| hydroxymethyl | OCCC(O)CCc1ccccc1 | OCC[CH]CCc1ccccc1 + [OH] | 97.8 |
| formyl | O=CCC(O)CCc1ccccc1 | O=CC[CH]CCc1ccccc1 + [OH] | 98.5 |
| trifluoromethyl | OC(CCc1ccccc1)CC(F)(F)F | [OH] + FC(F)(F)C[CH]CCc1ccccc1 | 95.7 |
| methoxycarbonyl | COC(=O)CC(O)CCc1ccccc1 | COC(=O)C[CH]CCc1ccccc1 + [OH] | 98.4 |
| carbamoyl | NC(=O)CC(O)CCc1ccccc1 | NC(=O)C[CH]CCc1ccccc1 + [OH] | 98.0 |

**Deprotonation enthalpy**

| substituent | molecule | product | deprotonation enthalpy (kcal/mol) |
| --- | --- | --- | --- |
| H | CC(=O)CC(=O)C(C)=O | [CH2-]C(=O)C(=O)CC(C)=O | 348.7 |
| amino | CC(=O)CC(=O)C(=O)CN | CC(=O)CC(=O)C(=O)[CH-]N | 342.8 |
| 2-oxopropyl | CC(=O)CCC(=O)C(=O)CC(C)=O | CC(=O)C[CH-]C(=O)C(=O)CC(C)=O | 338.8 |
| phenoxy | CC(=O)CC(=O)C(=O)COc1ccccc1 | CC(=O)CC(=O)C(=O)[CH-]Oc1ccccc1 | 339.7 |
| chloro | CC(=O)CC(=O)C(=O)CCl | CC(=O)CC(=O)C(=O)[CH-]Cl | 337.3 |